**Bond lengths and angles (computed, isolated molecules, atoms numbered as in the SMILES, hydrogens last)**

C#CC(CCF)(OC)OC:

bond: length (Å)
C1#C2: 1.204
C2-C3: 1.478
C3-C4: 1.526
C4-C5: 1.511
C5-F6: 1.389
C3-O7: 1.401
O7-C8: 1.422
C3-O9: 1.412
O9-C10: 1.421

angle: value (degrees)
C1-C2-C3: 177.3
C2-C3-C4: 110.6
C2-C3-O7: 111.5
C2-C3-O9: 104.9
C4-C3-O7: 105.3
C4-C3-O9: 112.9
O7-C3-O9: 111.8
C3-C4-C5: 112.4
C4-C5-F6: 108.7
C3-O7-C8: 114.6
C3-O9-C10: 114.5

CCO[C@H]1CC[C@@H](NC(=O)c2ccccc2)c2ccccc2S1:

bond: length (Å)
C1-C2: 1.508
C2-O3: 1.424
O3-C4: 1.410
C4-C5: 1.516
C5-C6: 1.528
C6-C7: 1.532
C7-N8: 1.449
N8-C9: 1.353
C9=O10: 1.223
C9-C11: 1.496
C11:C12: 1.393
C12:C13: 1.388
C13:C14: 1.393
C14:C15: 1.390
C15:C16: 1.391
C7-C17: 1.513
C17:C18: 1.393
C18:C19: 1.389
C19:C20: 1.388
C20:C21: 1.389
C21:C22: 1.397
C22-S23: 1.773
S23-C4: 1.844
C16:C11: 1.394
C22:C17: 1.403

angle: value (degrees)
C1-C2-O3: 108.2
C2-O3-C4: 113.3
O3-C4-C5: 108.7
O3-C4-S23: 112.0
C5-C4-S23: 113.9
C4-C5-C6: 115.2
C5-C6-C7: 116.8
C6-C7-N8: 111.2
C6-C7-C17: 112.6
N8-C7-C17: 112.1
C7-N8-C9: 120.5
N8-C9-O10: 122.8
N8-C9-C11: 115.3
O10-C9-C11: 121.8

OCc1nc(Cl)cs1:

bond: length (Å)
O1-C2: 1.403
C2-C3: 1.502
C3:N4: 1.302
N4:C5: 1.366
C5-Cl6: 1.712
C5:C7: 1.360
C7:S8: 1.714
S8:C3: 1.720

angle: value (degrees)
O1-C2-C3: 111.0
C2-C3-N4: 121.2
C2-C3-S8: 123.9
N4-C3-S8: 114.9
C3-N4-C5: 110.0
N4-C5-Cl6: 119.1
N4-C5-C7: 116.6
Cl6-C5-C7: 124.3
C5-C7-S8: 108.9
C7-S8-C3: 89.6

OCCc1cc2cnnnc2cc1O:

bond: length (Å)
O1-C2: 1.429
C2-C3: 1.518
C3-C4: 1.507
C4:C5: 1.375
C5:C6: 1.409
C6:C7: 1.406
C7:N8: 1.310
N8:N9: 1.371
N9:N10: 1.285
N10:C11: 1.373
C11:C12: 1.403
C12:C13: 1.376
C13-O14: 1.350
C13:C4: 1.431
C11:C6: 1.399

angle: value (degrees)
O1-C2-C3: 107.8
C2-C3-C4: 114.9
C3-C4-C5: 119.9
C3-C4-C13: 121.3
C5-C4-C13: 118.8
C4-C5-C6: 120.8
C5-C6-C7: 125.8
C5-C6-C11: 119.5
C7-C6-C11: 114.7
C6-C7-N8: 123.1
C7-N8-N9: 119.0
N8-N9-N10: 122.1
N9-N10-C11: 120.5
N10-C11-C12: 118.9

c1ccc(S[C@H]2CCOS2)cc1:

bond: length (Å)
C1:C2: 1.391
C2:C3: 1.390
C3:C4: 1.396
C4-S5: 1.769
S5-C6: 1.821
C6-C7: 1.538
C7-C8: 1.522
C8-O9: 1.428
O9-S10: 1.670
C4:C11: 1.396
C11:C12: 1.391
C12:C1: 1.391
S10-C6: 1.822

angle: value (degrees)
C2-C1-C12: 120.0
C1-C2-C3: 120.2
C2-C3-C4: 119.9
C3-C4-S5: 120.6
C3-C4-C11: 119.7
S5-C4-C11: 119.7
C4-S5-C6: 101.4
S5-C6-C7: 116.7
S5-C6-S10: 112.3
C7-C6-S10: 103.9
C6-C7-C8: 106.8
C7-C8-O9: 105.5
C8-O9-S10: 106.4
O9-S10-C6: 94.8